# Heats of reaction (calculated, isolated molecules, 298.15 K, ±3 kJ/mol)

{"reaction": "NC(=O)c1cc(C=O)n[nH]1 + OO → NC(=O)c1cc(C(=O)O)n[nH]1 + O", "type": "oxidation of the C(=O)-H group with hydrogen peroxide", "heat_of_reaction_kj_per_mol": -359.1}
{"reaction": "NC(=O)c1cc(C=O)n[nH]1 + CN → CN=Cc1cc(C(N)=O)[nH]n1 + O", "type": "imine formation with methylamine", "heat_of_reaction_kj_per_mol": -25.8}
{"reaction": "CC(=O)NC(C)OC(C)=O + ClCl → CC(=O)NC(CCl)OC(C)=O + Cl", "type": "chlorination of a saturated carbon", "heat_of_reaction_kj_per_mol": -114.2}
{"reaction": "CC(=O)NC(C)OC(C)=O + O → CC(=O)O + CC(=O)OC(C)N", "type": "hydrolysis of the C(=O)-N bond", "heat_of_reaction_kj_per_mol": 9.6}
{"reaction": "C[N+](C)([O-])CCOc1ccccc1 + ClCl → C[N+](C)([O-])CC(Cl)Oc1ccccc1 + Cl", "type": "chlorination of a saturated carbon", "heat_of_reaction_kj_per_mol": -133.7}
{"reaction": "C[N+](C)([O-])CCOc1ccccc1 + O[N+](=O)[O-] → C[N+](C)([O-])CCOc1cccc([N+](=O)[O-])c1 + O", "type": "nitration of the aromatic ring with nitric acid", "heat_of_reaction_kj_per_mol": -127.5}